**Geometry (computed, gas phase, Å, at the energy minimum)**

**O=C(C[N+](=O)[O-])O/N=C/c1cccs1, C7H6N2O4S**

20
O=C(C[N+](=O)[O-])O/N=C/c1cccs1
C -0.8026 0.9338 -0.0797
H -3.9411 -0.9250 2.8426
H -1.8756 -2.4949 3.2444
C -1.4056 0.0713 0.9067
H 3.7359 0.2885 -1.9267
O 0.7688 1.7141 -1.4052
H -3.3824 0.9300 1.0530
C 2.0090 1.5038 -1.9158
H -1.3959 1.7348 -0.5106
S -0.5624 -1.2435 1.6270
N 2.1086 -0.9793 -1.6794
C -1.9263 -1.6557 2.5712
H 2.9477 0.3616 -0.3215
C -2.6901 0.1708 1.3850
C 2.7911 0.3168 -1.3928
O 2.3563 -1.9092 -0.9346
C -2.9895 -0.8256 2.3457
O 1.3908 -1.0185 -2.6644
N 0.4111 0.7472 -0.4371
O 2.4523 2.2790 -2.7080

Rotational constants (GHz): 1.275, 0.351, 0.295

**O=C(C[N+](=O)[O-])O/N=C\c1cccs1, C7H6N2O4S**

20
O=C(C[N+](=O)[O-])O/N=C\c1cccs1
H -2.7609 -4.1851 -1.3634
C 0.7024 1.6788 1.2498
O 3.1338 3.3568 2.1285
C 0.2138 -0.6163 -1.2464
C -0.8143 -1.5203 -0.7931
H -3.2926 -3.2127 1.0200
C -1.2690 -2.5715 -1.5642
C -2.2762 -3.3260 -0.9284
O 1.6032 4.6259 1.2490
H 2.6329 1.8211 0.2995
N 0.7514 0.4051 -0.6860
S -1.6356 -1.4687 0.7216
O 0.3055 1.9467 2.3391
C -2.5689 -2.8345 0.3173
C 1.7709 2.4471 0.4998
H 0.6212 -0.8114 -2.2314
H 1.3777 2.8621 -0.4211
H -0.8813 -2.7776 -2.5508
N 2.2079 3.5740 1.3659
O 0.1780 0.6063 0.5942

Rotational constants (GHz): 2.169, 0.252, 0.234

**O=C(C[SiH3])O/N=C/F, C3H6FNO2Si**

14
O=C(C[SiH3])O/N=C/F
H -0.5575 1.4335 0.3627
O -2.1778 -1.3288 0.2313
H 1.7296 -1.7476 2.3793
F 2.8956 -0.0971 2.1636
C -1.0857 0.7383 -0.2837
H 1.1815 0.0827 -1.7358
C 1.7820 -0.7643 1.9324
Si -0.1631 0.6507 -1.9288
O -0.1910 -1.0884 1.1142
H -2.0922 1.1009 -0.4831
H -0.9250 -0.1921 -2.8662
N 0.8972 -0.2061 1.2259
C -1.2365 -0.6022 0.3495
H -0.0572 2.0207 -2.4612

Rotational constants (GHz): 2.379, 0.995, 0.748

**O=C(C[SiH3])O/N=C/S, C3H7NO2SSi**

15
O=C(C[SiH3])O/N=C/S
C 0.6499 1.8258 2.0883
H 1.1099 1.0179 4.1656
N 0.2229 0.6493 1.8459
S 1.2955 2.2398 3.6490
H -1.3659 0.4146 -1.6077
Si 0.3076 -1.2253 -2.3685
O -0.8177 -1.5499 0.8954
H 1.4860 -0.3573 -2.1931
H 0.6437 -2.6067 -1.9875
H 0.6355 2.6225 1.3511
O -0.2348 0.6159 0.5030
H -0.1287 -1.1848 -3.7762
H -1.9629 -1.2512 -1.4299
C -1.1060 -0.5944 -1.2919
C -0.7350 -0.6160 0.1566

Rotational constants (GHz): 3.941, 0.500, 0.472